**Calculated bond lengths and angles (isolated molecules, atoms numbered as in the SMILES, hydrogens last)**

CC(=O)/C(C)=C\[C@@H]1CO1

| bond | length (Å) |
| --- | --- |
| C1-C2 | 1.508 |
| C2=O3 | 1.216 |
| C2-C4 | 1.494 |
| C4-C5 | 1.503 |
| C4=C6 | 1.343 |
| C6-C7 | 1.472 |
| C7-C8 | 1.467 |
| C8-O9 | 1.423 |
| O9-C7 | 1.440 |
| C1-H10 | 1.090 |
| C1-H11 | 1.090 |
| C1-H12 | 1.085 |
| C5-H13 | 1.087 |
| C5-H14 | 1.090 |
| C5-H15 | 1.091 |
| C6-H16 | 1.086 |
| C7-H17 | 1.079 |
| C8-H18 | 1.082 |
| C8-H19 | 1.083 |

| angle | value (degrees) |
| --- | --- |
| C1-C2-O3 | 120.8 |
| C1-C2-C4 | 117.3 |
| O3-C2-C4 | 121.9 |
| C2-C4-C5 | 118.0 |
| C2-C4-C6 | 121.0 |
| C5-C4-C6 | 121.1 |
| C4-C6-C7 | 127.9 |
| C6-C7-C8 | 119.3 |
| C6-C7-O9 | 113.6 |
| C8-C7-O9 | 58.6 |
| C7-C8-O9 | 59.8 |
| C8-O9-C7 | 61.6 |

CC(=O)/C(C)=C/Cl

| bond | length (Å) |
| --- | --- |
| C1-C2 | 1.509 |
| C2=O3 | 1.215 |
| C2-C4 | 1.493 |
| C4-C5 | 1.493 |
| C4=C6 | 1.338 |
| C6-Cl7 | 1.720 |
| C1-H8 | 1.089 |
| C1-H9 | 1.089 |
| C1-H10 | 1.085 |
| C5-H11 | 1.089 |
| C5-H12 | 1.089 |
| C5-H13 | 1.085 |
| C6-H14 | 1.078 |

| angle | value (degrees) |
| --- | --- |
| C1-C2-O3 | 120.8 |
| C1-C2-C4 | 120.3 |
| O3-C2-C4 | 119.0 |
| C2-C4-C5 | 116.2 |
| C2-C4-C6 | 118.7 |
| C5-C4-C6 | 125.2 |
| C4-C6-Cl7 | 124.2 |